Calculated positions (Å), a relaxed molecule. Atoms in no particular order

atom x y z
N1 0.477 -1.573 -1.411
C2 -0.608 -1.091 -2.249
C3 0.232 0.121 0.440
Cl4 0.219 4.073 0.635
H5 1.460 0.252 -1.274
H6 -1.407 2.392 0.865
H7 -1.491 -0.783 -1.679
H8 -0.258 -0.245 -2.839
C9 1.094 -0.544 -0.622
H10 1.969 -0.948 -0.109
H11 1.017 2.234 2.716
H12 -0.342 1.078 2.698
O13 -0.914 -0.140 0.698
C14 -0.682 2.830 1.542
C15 0.242 1.780 2.105
H16 -0.728 -2.571 0.045
C17 0.102 -2.750 -0.646
O18 0.943 1.072 1.079
H19 -0.187 -3.541 -1.337
H20 -1.200 3.335 2.353
H21 0.964 -3.098 -0.076
H22 -0.899 -1.884 -2.937

SMILES: CN(C)CC(=O)OCCCl